# Calculated proton affinities (gas phase, 298.15 K, ±0.02 eV)

## OCc1cnc(F)cn1

ion formed: atom | proton affinity (eV)
OCc1cnc(F)c[nH+]1: N | 9.162
OCc1c[nH+]c(F)cn1: N | 8.855

## Oc1ccc2c(Br)c[nH]c2c1

[OH2+]c1ccc2c(Br)c[nH]c2c1: O | 7.877

## COc1nncs1

COc1[nH+]ncs1: N | 9.294
COc1n[nH+]cs1: N | 9.292
C[OH+]c1nncs1: O | 7.242

## CC(=O)NCSCNC(C)=O

CC(=O)NCSCNC(C)=[OH+]: O | 9.820

## COCCC(O)(OC)c1ccc(C#N)cc1

COCCC(O)([OH+]C)c1ccc(C#N)cc1: O | 8.984
COC(O)(CC[OH+]C)c1ccc(C#N)cc1: O | 8.930
COCCC(O)(OC)c1ccc(C#[NH+])cc1: N | 8.625

## CC(=O)N1CCCSC1

CC(=[OH+])N1CCCSC1: O | 9.409
CC(=O)N1CCC[SH+]C1: S | 8.822

## OCC#CCS

OCC#CC[SH2+]: S | 8.101
[OH2+]CC#CCS: O | 7.998

## C#CCC1C=CC=CC1=O

C#CCC1C=CC=CC1=[OH+]: O | 9.203

## C#CC=CC1CC1OC(C)=O

C#CC=CC1CC1OC(C)=[OH+]: O | 8.934
C#CC=CC1CC1[OH+]C(C)=O: O | 8.165

## C=CCC(=O)c1cc2c(c(S(N)(=O)=O)c1)CC2CCO

C=CCC(=[OH+])c1cc2c(c(S(N)(=O)=O)c1)CC2CCO: O | 9.211
C=CCC(=O)c1cc2c(c(S(N)(=O)=[OH+])c1)CC2CCO: O | 8.815
C=CCC(=O)c1cc2c(c(S(N)(=O)=O)c1)CC2CC[OH2+]: O | 8.457

## COC(=O)CC=CCl

COC(=[OH+])CC=CCl: O | 8.714
C[OH+]C(=O)CC=CCl: O | 7.917

## CN1CCC(Br)CC1=O

CN1CCC(Br)CC1=[OH+]: O | 9.363